**Reaction thermochemistry, calculated (gas phase, 298.15 K, ±0.019 to 0.05 eV)**

{"reaction": "NC(=O)c1ncc(Cc2ccccc2)cn1 + ClCl (chlorine) → NC(=O)c1ncc(Cc2ccccc2)c(Cl)n1 + Cl (hydrogen chloride)", "heat_of_reaction_ev": -1.367}
{"reaction": "NC(=O)c1ncc(Cc2ccccc2)cn1 + O[N+](=O)[O-] (nitric acid) → NC(=O)c1ncc(Cc2cccc([N+](=O)[O-])c2)cn1 + O (water)", "heat_of_reaction_ev": -1.293}
{"reaction": "NC(=O)c1ncc(Cc2ccccc2)cn1 + O[N+](=O)[O-] (nitric acid) → NC(=O)c1ncc(Cc2ccc([N+](=O)[O-])cc2)cn1 + O (water)", "heat_of_reaction_ev": -1.290}
{"reaction": "NC(=O)c1ncc(Cc2ccccc2)cn1 + C (methane) → Cc1ccccc1 (toluene) + Cc1cnc(C(N)=O)nc1", "heat_of_reaction_ev": 0.099}
{"reaction": "NC(=O)c1ncc(Cc2ccccc2)cn1 + ClCl (chlorine) → NC(=O)c1ncc(Cc2ccccc2Cl)cn1 + Cl (hydrogen chloride)", "heat_of_reaction_ev": -1.303}
{"reaction": "NC(=O)c1ncc(Cc2ccccc2)cn1 + ClCl (chlorine) → NC(=O)c1ncc(C(Cl)c2ccccc2)cn1 + Cl (hydrogen chloride)", "heat_of_reaction_ev": -1.161}
{"reaction": "NC(=O)c1ncc(Cc2ccccc2)cn1 + O (water) → N (ammonia) + O=C(O)c1ncc(Cc2ccccc2)cn1", "heat_of_reaction_ev": 0.150}
{"reaction": "NC(=O)c1ncc(Cc2ccccc2)cn1 + C (methane) → Cc1ncc(Cc2ccccc2)cn1 + NC=O (formamide)", "heat_of_reaction_ev": 0.211}
{"reaction": "CC(=O)N1CCC(Br)CC1 → CC(=O)N1CC=CCC1 + Br (hydrogen bromide)", "heat_of_reaction_ev": 0.791}
{"reaction": "CC(=O)N1CCC(Br)CC1 + Cl (hydrogen chloride) → CC(=O)N1CCC(Cl)CC1 + Br (hydrogen bromide)", "heat_of_reaction_ev": 0.082}
{"reaction": "CC(=O)N1CCC(Br)CC1 + ClCl (chlorine) → CC(=O)N1CCC(Br)C(Cl)C1 + Cl (hydrogen chloride)", "heat_of_reaction_ev": -1.316}
{"reaction": "CC(=O)N1CCC(Br)CC1 + C (methane) → CC (ethane) + O=CN1CCC(Br)CC1", "heat_of_reaction_ev": 0.281}
{"reaction": "CC(=O)N1CCC(Br)CC1 + ClCl (chlorine) → CC(=O)N1CCC(Br)CC1Cl + Cl (hydrogen chloride)", "heat_of_reaction_ev": -1.417}
{"reaction": "CC(=O)N1CCC(Br)CC1 + N (ammonia) → CC(=O)N1CCC(N)CC1 + Br (hydrogen bromide)", "heat_of_reaction_ev": 0.219}
{"reaction": "CC(=O)Nc1c(O)cc(F)c(C(C)B(O)O)c1C#N + O (water) → CC(=O)Nc1c(O)cc(F)c(C(C)B(O)O)c1C(N)=O", "heat_of_reaction_ev": -0.764}
{"reaction": "CC(=O)Nc1c(O)cc(F)c(C(C)B(O)O)c1C#N + ClCl (chlorine) → CC(=O)Nc1c(O)cc(F)c(C(CCl)B(O)O)c1C#N + Cl (hydrogen chloride)", "heat_of_reaction_ev": -1.222}
{"reaction": "CC(=O)Nc1c(O)cc(F)c(C(C)B(O)O)c1C#N + ClCl (chlorine) → CC(=O)Nc1c(O)c(Cl)c(F)c(C(C)B(O)O)c1C#N + Cl (hydrogen chloride)", "heat_of_reaction_ev": -0.983}
{"reaction": "CC(=O)Nc1c(O)cc(F)c(C(C)B(O)O)c1C#N + O[N+](=O)[O-] (nitric acid) → CC(=O)Nc1c(O)c([N+](=O)[O-])c(F)c(C(C)B(O)O)c1C#N + O (water)", "heat_of_reaction_ev": -0.765}
{"reaction": "CC(=O)Nc1c(O)cc(F)c(C(C)B(O)O)c1C#N + C (methane) → CC(=O)Nc1c(O)cc(F)c(C)c1C#N + CCB(O)O", "heat_of_reaction_ev": 0.123}
{"reaction": "CC(=O)Nc1c(O)cc(F)c(C(C)B(O)O)c1C#N + ClCl (chlorine) → CC(B(O)O)c1c(F)cc(O)c(NC(=O)CCl)c1C#N + Cl (hydrogen chloride)", "heat_of_reaction_ev": -0.768}
{"reaction": "CC(=O)Nc1c(O)cc(F)c(C(C)B(O)O)c1C#N + C (methane) → C#N (hydrogen cyanide) + CC(=O)Nc1c(O)cc(F)c(C(C)B(O)O)c1C", "heat_of_reaction_ev": 0.577}
{"reaction": "CC(=O)Nc1c(O)cc(F)c(C(C)B(O)O)c1C#N + O (water) → CC(=O)O (acetic acid) + CC(B(O)O)c1c(F)cc(O)c(N)c1C#N", "heat_of_reaction_ev": 0.262}
{"reaction": "CP(C)CCCl + O (water) → CP(C)CCO + Cl (hydrogen chloride)", "heat_of_reaction_ev": 0.244}
{"reaction": "CP(C)CCCl + ClCl (chlorine) → CP(C)C(Cl)CCl + Cl (hydrogen chloride)", "heat_of_reaction_ev": -1.233}
{"reaction": "CP(C)CCCl → C=CP(C)C + Cl (hydrogen chloride)", "heat_of_reaction_ev": 0.646}
{"reaction": "CP(C)CCCl + C (methane) → CCP(C)C + CCl (chloromethane)", "heat_of_reaction_ev": 0.198}
{"reaction": "CP(C)CCCl + ClCl (chlorine) → CP(CCl)CCCl + Cl (hydrogen chloride)", "heat_of_reaction_ev": -1.155}
{"reaction": "CP(C)CCCl + C (methane) → CCCl (chloroethane) + CP(C)C", "heat_of_reaction_ev": 0.053}
{"reaction": "OC(O)(Br)Cc1cccs1 + O[N+](=O)[O-] (nitric acid) → O=[N+]([O-])c1csc(CC(O)(O)Br)c1 + O (water)", "heat_of_reaction_ev": -1.231}
{"reaction": "OC(O)(Br)Cc1cccs1 + N (ammonia) → NC(O)(O)Cc1cccs1 + Br (hydrogen bromide)", "heat_of_reaction_ev": -0.088}
{"reaction": "OC(O)(Br)Cc1cccs1 + ClCl (chlorine) → OC(O)(Br)C(Cl)c1cccs1 + Cl (hydrogen chloride)", "heat_of_reaction_ev": -1.060}
{"reaction": "OC(O)(Br)Cc1cccs1 → OC(Br)=Cc1cccs1 + O (water)", "heat_of_reaction_ev": 0.794}
{"reaction": "OC(O)(Br)Cc1cccs1 + ClCl (chlorine) → OC(O)(Br)Cc1sccc1Cl + Cl (hydrogen chloride)", "heat_of_reaction_ev": -1.139}
{"reaction": "OC(O)(Br)Cc1cccs1 → OC(O)=Cc1cccs1 + Br (hydrogen bromide)", "heat_of_reaction_ev": 0.639}
{"reaction": "OC(O)(Br)Cc1cccs1 + C (methane) → CC(O)(O)Br + Cc1cccs1 (2-methylthiophene)", "heat_of_reaction_ev": 0.176}
{"reaction": "OC(O)(Br)Cc1cccs1 + Cl (hydrogen chloride) → OC(O)(Cl)Cc1cccs1 + Br (hydrogen bromide)", "heat_of_reaction_ev": 0.041}
{"reaction": "CCC(=O)N(C)C[N+](=O)[O-] + ClCl (chlorine) → CN(C[N+](=O)[O-])C(=O)CCCl + Cl (hydrogen chloride)", "heat_of_reaction_ev": -1.206}
{"reaction": "CCC(=O)N(C)C[N+](=O)[O-] + 3 [H][H] (hydrogen) → CCC(=O)N(C)CN + 2 O (water)", "heat_of_reaction_ev": -4.529}
{"reaction": "CCC(=O)N(C)C[N+](=O)[O-] + ClCl (chlorine) → CCC(=O)N(CCl)C[N+](=O)[O-] + Cl (hydrogen chloride)", "heat_of_reaction_ev": -1.256}
{"reaction": "CCC(=O)N(C)C[N+](=O)[O-] + O (water) → CCC(=O)O (propionic acid) + CNC[N+](=O)[O-]", "heat_of_reaction_ev": 0.096}
{"reaction": "CCC(=O)N(C)C[N+](=O)[O-] + C (methane) → CCC (propane) + CN(C=O)C[N+](=O)[O-]", "heat_of_reaction_ev": 0.357}